Reaction energies, calculated (isolated molecules, 298.15 K, ±3 kJ/mol)

reaction: type, reaction enthalpy (kJ/mol)
COC(=O)c1ccccc1C(N)=O + ClCl → COC(=O)c1cc(Cl)ccc1C(N)=O + Cl: chlorination of the aromatic ring, -121
COC(=O)c1ccccc1C(N)=O + O → CO + NC(=O)c1ccccc1C(=O)O: hydrolysis of the C(=O)-O bond, 20
COC(=O)c1ccccc1N + C → COC=O + Cc1ccccc1N: exchange of groups with methane, 53
COC(=O)c1ccccc1N + ClCl → COC(=O)c1cccc(Cl)c1N + Cl: chlorination of the aromatic ring, -126
COC(=O)c1ccccc1N(C)C + O[N+](=O)[O-] → COC(=O)c1ccc([N+](=O)[O-])cc1N(C)C + O: nitration of the aromatic ring with nitric acid, -129
COC(=O)c1ccccc1N(C)C + ClCl → COC(=O)c1cccc(Cl)c1N(C)C + Cl: chlorination of the aromatic ring, -107